Calculated conformers of CC[C@@H]1CC[C@@H](C(=O)O)C1=O (gas phase, atoms numbered as in the SMILES, hydrogens last, from a machine-learned potential, ±0.004 eV)

{"conformer": "1", "shape": "C1-C2-C3-C4 -66°; C5-C6-C7-O8 -21°; C6-C7-O9-H23 -11°; hydrogen bond O9-H···O11 1.85 Å", "relative_energy_ev": 0.000}
{"conformer": "2", "shape": "C1-C2-C3-C4 60°; C5-C6-C7-O8 -21°; C6-C7-O9-H23 -11°; hydrogen bond O9-H···O11 1.85 Å", "relative_energy_ev": 0.019}
{"conformer": "3", "shape": "C1-C2-C3-C4 -165°; C5-C6-C7-O8 -20°; C6-C7-O9-H23 -11°; hydrogen bond O9-H···O11 1.85 Å", "relative_energy_ev": 0.033}